# Geometry (computed, isolated molecules, Å, at the energy minimum)

22
C7H10O4S
O 0.4240 -0.8957 -2.3161
H -1.8464 1.6491 2.5166
H 0.3186 -1.9351 1.0100
C 0.8994 -1.6208 0.1438
H 2.2275 -0.4080 1.2569
H -1.4989 0.1602 -0.6012
C 0.6084 0.8192 0.6728
C -0.7354 2.5905 0.8220
C 1.5900 -0.2716 0.3802
H 1.6489 -2.3814 -0.0761
H -2.0881 -1.3989 0.0772
O -0.4760 -3.0679 -1.5154
H 0.9374 2.4635 -0.6968
C 0.3796 2.0309 0.1133
O -0.2791 0.5810 1.6812
O 2.4408 0.0886 -0.6738
C -1.0902 1.6758 1.7545
S -0.1798 -1.6886 -1.2729
H -2.3420 -1.0192 -1.6477
H -1.2008 3.5462 0.6603
C -1.6801 -0.8932 -0.7932
H 1.9421 -0.0246 -1.4954
SMILES: CS(=O)(=O)C[C@@H](O)c1ccco1

23
C8H12O3
O -0.4765 -1.6976 -0.1598
H 2.1758 -1.5319 0.8659
C -2.1155 1.6161 1.9930
O 1.0926 0.2247 -2.3788
H 0.3632 0.4557 1.9145
H -1.6897 1.7344 2.9848
C 2.0946 -1.6670 -1.2774
H -1.9729 -0.5028 1.7772
C 1.6267 -0.8524 -2.4506
H -3.2107 3.4130 2.1233
O 1.8767 -1.4643 -3.6225
H 2.2356 0.0281 0.0559
H -3.3894 2.4635 0.5474
C 1.7777 -0.9594 0.0248
H -2.2257 0.3573 0.2748
C -0.1981 0.3846 0.9768
C 0.2788 -0.8384 0.2382
H 0.1066 1.2507 0.3825
C -2.9477 2.5481 1.5318
H 1.5378 -0.8805 -4.3125
C -1.6988 0.4001 1.2277
H 1.5958 -2.6341 -1.3243
H 3.1631 -1.8478 -1.3926
SMILES: C=CCCC(=O)CCC(=O)O

19
C4H11NO2Si
H 2.0237 -0.0540 0.0830
N 1.4443 0.6523 -0.3586
C -0.8387 1.3348 -0.8151
H 0.2966 -3.9789 2.2865
C 0.2015 0.4278 -0.2307
C -0.2631 2.6520 -1.3089
H -1.0693 3.2735 -1.6939
H -1.6049 1.5100 -0.0578
C 0.4889 -1.6096 0.9640
O -0.3809 -0.6213 0.4050
H 1.1450 -1.1577 1.7141
Si -0.5962 -2.9369 1.7448
H 1.1224 -2.0402 0.1825
H -1.4805 -3.5149 0.7195
O 0.6551 2.4772 -2.3652
H 0.2021 3.1805 -0.4716
H 1.3684 1.9468 -1.9889
H -1.3956 -2.3471 2.8318
H -1.3188 0.8056 -1.6405
SMILES: N=C(CCO)OC[SiH3]

22
C8H9BrF2N2
C -0.1882 -0.7577 1.2895
H -0.7179 3.4943 0.9358
H -1.8759 0.5885 1.4049
N 0.2242 3.3328 -0.8569
H -0.7100 -1.4687 1.9307
H -0.5190 1.0331 2.4347
F 1.5139 -2.7766 0.3410
C -0.2610 1.5028 0.3605
C 0.6187 -0.3689 -1.0870
H 1.1222 2.3617 -2.4636
C 0.6392 2.2517 -1.5073
N -0.3221 2.8508 0.2766
Br -2.0685 -1.3152 -0.7789
H -0.3867 -3.3779 0.3412
C -0.2067 -1.2559 -0.1554
C -0.7868 0.6405 1.4531
C 0.2679 -2.7007 -0.2052
F 0.3764 -3.1339 -1.4804
H 1.6710 -0.6172 -0.9200
H 0.3908 -0.6149 -2.1222
C 0.3589 1.0708 -0.7877
H 0.8596 -0.7393 1.5964
SMILES: FC(F)[C@@]1(Br)CCc2[nH]ncc2C1

22
C9H11NO
C -1.3532 -0.8246 0.0242
C -0.3764 0.8694 1.4925
H 2.8408 0.3570 3.3108
H 2.3331 0.1348 0.0160
H -0.5357 1.9394 1.3455
H 1.3329 2.5122 -1.7001
C 1.9047 0.5196 -0.8954
H 1.3054 2.3841 0.1150
N -2.5401 -2.6141 -1.0080
H 2.3912 0.2139 -1.8084
H -2.8186 -2.8900 -0.0861
C -0.4581 0.1717 0.1497
H -0.0172 0.4501 -1.9348
O -1.0911 -1.4502 -2.2837
H -2.6605 -3.2701 -1.7579
H -1.9485 -1.0844 0.8918
C 0.3949 0.6485 -0.9600
C 1.2686 1.8713 -0.8344
H -1.1825 0.5098 2.1311
C 1.9268 0.5054 2.7916
C 0.8932 0.6742 2.1954
C -1.6098 -1.6279 -1.1949
SMILES: C#CC/C(=C/C(N)=O)C1CC1